**Conformers (computed, isolated molecules, atoms numbered as in the SMILES, hydrogens last, machine-learned potential, ±0.1 kcal/mol)**

CCC[C@@](O)(OC)OC(C)=O

conformer	shape	energy above the lowest (kcal/mol)
1	C1-C2-C3-C4 179°; C2-C3-C4-O5 -60°; C3-C4-O5-H19 -65°; C3-C4-O6-C7 -176°; C3-C4-O8-C9 75°; hydrogen bond O5-H···O11 1.90 Å	0.00
2	C1-C2-C3-C4 -70°; C2-C3-C4-O5 -172°; C3-C4-O5-H19 -65°; C3-C4-O6-C7 -173°; C3-C4-O8-C9 72°; hydrogen bond O5-H···O11 1.93 Å	0.90
3	C1-C2-C3-C4 180°; C2-C3-C4-O5 -65°; C3-C4-O5-H19 -179°; C3-C4-O6-C7 56°; C3-C4-O8-C9 169°; hydrogen bond O5-H···O11 1.97 Å	1.38
4	C1-C2-C3-C4 179°; C2-C3-C4-O5 -60°; C3-C4-O5-H19 -156°; C3-C4-O6-C7 -174°; C3-C4-O8-C9 152°; hydrogen bond O5-H···O11 1.79 Å	2.11
5	C1-C2-C3-C4 -67°; C2-C3-C4-O5 72°; C3-C4-O5-H19 -174°; C3-C4-O6-C7 -63°; C3-C4-O8-C9 171°; hydrogen bond O5-H···O11 1.90 Å	2.87

CCC[C@@](O)(OC)Oc1ccccc1

conformer	shape	energy above the lowest (kcal/mol)
1	C1-C2-C3-C4 178°; C2-C3-C4-O5 -66°; C3-C4-O5-H22 165°; C3-C4-O6-C7 62°; C3-C4-O8-C9 160°	0.00
2	C1-C2-C3-C4 -64°; C2-C3-C4-O5 77°; C3-C4-O5-H22 -145°; C3-C4-O6-C7 -176°; C3-C4-O8-C9 -58°	1.01
3	C1-C2-C3-C4 179°; C2-C3-C4-O5 176°; C3-C4-O5-H22 -167°; C3-C4-O6-C7 -176°; C3-C4-O8-C9 50°	1.17
4	C1-C2-C3-C4 -78°; C2-C3-C4-O5 -59°; C3-C4-O5-H22 166°; C3-C4-O6-C7 68°; C3-C4-O8-C9 161°	1.38
5	C1-C2-C3-C4 -68°; C2-C3-C4-O5 67°; C3-C4-O5-H22 162°; C3-C4-O6-C7 68°; C3-C4-O8-C9 164°	1.93

CCC[C@@](O)(OC)[Si](C)(C)C

conformer	shape	energy above the lowest (kcal/mol)
1	C1-C2-C3-C4 176°; C2-C3-C4-O5 -177°; C3-C4-O5-H19 -176°; C3-C4-O6-C7 -54°; C3-C4-Si8-C9 158°	0.00
2	C1-C2-C3-C4 176°; C2-C3-C4-O5 180°; C3-C4-O5-H19 46°; C3-C4-O6-C7 -177°; C3-C4-Si8-C9 154°	0.65
3	C1-C2-C3-C4 69°; C2-C3-C4-O5 173°; C3-C4-O5-H19 -178°; C3-C4-O6-C7 -57°; C3-C4-Si8-C9 160°	1.48
4	C1-C2-C3-C4 176°; C2-C3-C4-O5 -177°; C3-C4-O5-H19 30°; C3-C4-O6-C7 -60°; C3-C4-Si8-C9 41°	1.74
5	C1-C2-C3-C4 -179°; C2-C3-C4-O5 -30°; C3-C4-O5-H19 -177°; C3-C4-O6-C7 -54°; C3-C4-Si8-C9 179°	2.57

COC(=O)[C@@](C)(O)OC

conformer	shape	energy above the lowest (kcal/mol)
1	C1-O2-C3-O4 0°; O2-C3-C5-C6 56°; C3-C5-O7-H16 8°; C3-C5-O8-C9 -61°; hydrogen bond O7-H···O4 2.02 Å	0.00
2	C1-O2-C3-O4 -2°; O2-C3-C5-C6 43°; C3-C5-O7-H16 30°; C3-C5-O8-C9 -178°; hydrogen bond O7-H···O4 2.12 Å	0.67
3	C1-O2-C3-O4 2°; O2-C3-C5-C6 -160°; C3-C5-O7-H16 49°; C3-C5-O8-C9 175°	1.93
4	C1-O2-C3-O4 0°; O2-C3-C5-C6 -138°; C3-C5-O7-H16 24°; C3-C5-O8-C9 -63°	2.79
5	C1-O2-C3-O4 0°; O2-C3-C5-C6 -161°; C3-C5-O7-H16 57°; C3-C5-O8-C9 63°	3.40